## Tautomeric equilibria (calculated, gas phase, 298.15 K, machine-learned potential, ±0.4 kcal/mol)

tautomer A	tautomer B	ΔH (A to B) (kcal/mol)	ΔG (A to B) (kcal/mol)
Nc1cscc1S	N=C1CSCC1=S	16.8	16.9
Nc1cscc1S	NC1=CSCC1=S	7.0	7.2
Nc1cscc1S	N=C1CSC=C1S	9.7	9.6
O=C(O)c1cscc1O	O=C(O)C1=CSCC1=O	4.6	4.2
O=C(O)c1cscc1S	O=C(O)C1=CSCC1=S	10.1	10.3
O=Cc1cscc1O	O=CC1=CSCC1=O	6.2	5.1
O=[N+]([O-])c1cscc1O	O=C1CSC=C1[N+](=O)[O-]	9.6	8.6
O=[N+]([O-])c1cscc1S	O=[N+]([O-])C1=CSCC1=S	14.0	13.6
Oc1cscc1C(F)(F)F	O=C1CSC=C1C(F)(F)F	1.0	0.4
Oc1cscc1C1CC1	O=C1CSC=C1C1CC1	0.1	-0.2
Oc1cscc1Cc1ccccc1	O=C1CSC=C1Cc1ccccc1	-0.5	-1.0
Oc1cscc1Cl	O=C1CSC=C1Cl	2.5	2.0
Sc1ccsc1	S=C1C=CSC1	8.7	9.2